## Calculated conformers (gas phase, atoms numbered as in the SMILES, hydrogens last, ±0.004 eV)

### Fc1ccc(/C=C/C=C/C=C\[C@@H]2CO2)cc1

conformer: shape, energy above the lowest (eV)
1: C4-C5-C6-C7 174°; C6-C7-C8-C9 179°; C8-C9-C10-C11 179°; C10-C11-C12-C13 -151°, 0.000
2: C4-C5-C6-C7 0°; C6-C7-C8-C9 179°; C8-C9-C10-C11 179°; C10-C11-C12-C13 79°, 0.042
3: C4-C5-C6-C7 4°; C6-C7-C8-C9 -179°; C8-C9-C10-C11 36°; C10-C11-C12-C13 -137°, 0.112
4: C4-C5-C6-C7 5°; C6-C7-C8-C9 179°; C8-C9-C10-C11 -38°; C10-C11-C12-C13 -179°, 0.134

### Fc1ccc(/C=C/C=C\C=C\[C@@H]2CO2)cc1

1: C4-C5-C6-C7 -174°; C6-C7-C8-C9 -179°; C8-C9-C10-C11 -180°; C10-C11-C12-C13 -152°, 0.000
2: C4-C5-C6-C7 9°; C6-C7-C8-C9 -178°; C8-C9-C10-C11 178°; C10-C11-C12-C13 66°, 0.014
3: C4-C5-C6-C7 -8°; C6-C7-C8-C9 179°; C8-C9-C10-C11 180°; C10-C11-C12-C13 67°, 0.014
4: C4-C5-C6-C7 -166°; C6-C7-C8-C9 39°; C8-C9-C10-C11 -174°; C10-C11-C12-C13 -152°, 0.141
5: C4-C5-C6-C7 172°; C6-C7-C8-C9 36°; C8-C9-C10-C11 -172°; C10-C11-C12-C13 64°, 0.169

### Fc1ccc(/C=C/C=C/C=C/OC(F)(F)F)cc1

1: C4-C5-C6-C7 -174°; C6-C7-C8-C9 -179°; C8-C9-C10-C11 -179°; C10-C11-O12-C13 -164°; C11-O12-C13-F14 180°, 0.000
2: C4-C5-C6-C7 -2°; C6-C7-C8-C9 179°; C8-C9-C10-C11 -180°; C10-C11-O12-C13 -2°; C11-O12-C13-F14 62°, 0.053
3: C4-C5-C6-C7 16°; C6-C7-C8-C9 27°; C8-C9-C10-C11 -178°; C10-C11-O12-C13 -180°; C11-O12-C13-F14 60°, 0.140
4: C4-C5-C6-C7 -167°; C6-C7-C8-C9 25°; C8-C9-C10-C11 -180°; C10-C11-O12-C13 166°; C11-O12-C13-F14 180°, 0.141
5: C4-C5-C6-C7 3°; C6-C7-C8-C9 -180°; C8-C9-C10-C11 35°; C10-C11-O12-C13 6°; C11-O12-C13-F14 177°, 0.188